Geometry and vibrations (calculated, isolated molecules, Å, at the energy minimum)

**O=C[C@H](O)[C@@H](O)[SiH3], C3H8O3Si**

Harmonic vibrations (cm^-1): 62, 107, 152, 169, 221, 245, 300, 354, 399, 498, 532, 629, 706, 747, 783, 857, 930, 949, 954, 966, 1022, 1073, 1156, 1199, 1257, 1277, 1344, 1387, 1406, 1437, 1776, 2248, 2267, 2277, 2977, 2989, 3048, 3714, 3799
Zero-point energy: 2.989 eV
Entropy at 298.15 K (vibrations below 60 cm^-1 counted as 60): 385.2 J/(mol K)
Rotational constants (GHz): 4.417, 1.282, 1.158

15
O=C[C@H](O)[C@@H](O)[SiH3]
H -2.225 -0.662 0.417
H 1.220 1.175 0.072
O -2.319 1.015 1.573
C -0.777 0.455 -0.146
Si 1.502 -0.941 -1.183
H 0.385 -1.111 1.477
H 2.966 -0.856 -1.034
H -0.898 0.987 -1.101
O 0.905 -0.303 1.416
H 1.057 -2.322 -0.932
H -0.834 2.299 1.114
C -1.347 1.341 0.938
H 1.119 -0.515 -2.545
C 0.705 0.211 0.097
O -1.459 -0.772 -0.163

**N#C/C=C/C=C/C=C/CO, C8H9NO**

Harmonic vibrations (cm^-1): 41, 58, 80, 133, 150, 175, 235, 269, 304, 328, 346, 434, 492, 509, 551, 605, 799, 841, 896, 950, 953, 990, 1010, 1028, 1052, 1112, 1165, 1176, 1202, 1239, 1286, 1320, 1321, 1330, 1348, 1386, 1422, 1512, 1628, 1671, 1695, 2268, 3024, 3096, 3141, 3150, 3155, 3157, 3172, 3192, 3834
Zero-point energy: 4.106 eV
Entropy at 298.15 K (vibrations below 60 cm^-1 counted as 60): 433.4 J/(mol K)
Rotational constants (GHz): 10.591, 0.298, 0.295

19
N#C/C=C/C=C/C=C/CO
H 3.052 3.009 0.561
C -2.365 -1.100 0.207
C 3.291 1.487 -0.621
C -3.061 -2.031 0.887
C -0.952 -0.880 0.388
H 1.670 -0.316 0.603
H -0.435 -1.501 1.111
H -2.883 -0.478 -0.514
C 1.149 0.300 -0.123
C 1.833 1.229 -0.809
H 1.319 1.856 -1.529
C -4.460 -2.220 0.690
H -2.580 -2.672 1.614
N -5.598 -2.382 0.542
H -0.791 0.673 -1.020
H 3.828 1.347 -1.558
C -0.266 0.058 -0.297
H 3.703 0.786 0.111
O 3.546 2.833 -0.243

**N#C/C=C/C=C/C=C\CO, C8H9NO**

Harmonic vibrations (cm^-1): 39, 65, 76, 90, 168, 213, 225, 244, 310, 336, 396, 421, 487, 534, 582, 641, 768, 825, 893, 941, 956, 999, 1001, 1026, 1032, 1067, 1146, 1182, 1209, 1240, 1273, 1321, 1326, 1332, 1367, 1409, 1454, 1515, 1622, 1669, 1685, 2268, 3050, 3098, 3151, 3154, 3170, 3173, 3176, 3193, 3836
Zero-point energy: 4.114 eV
Entropy at 298.15 K (vibrations below 60 cm^-1 counted as 60): 435.7 J/(mol K)
Rotational constants (GHz): 4.756, 0.349, 0.330

19
N#C/C=C/C=C/C=C\CO
C -2.038 -1.441 2.598
H 0.370 1.855 -1.897
H 1.039 0.574 -3.766
H 0.435 -1.493 1.541
H -2.244 0.033 1.118
O 1.445 1.432 -3.624
C 2.093 0.645 -1.443
C 1.566 -0.097 -0.453
C 1.399 1.709 -2.229
H 1.920 2.658 -2.110
H 2.198 -0.843 0.017
H -1.405 -2.166 3.091
N -4.464 -1.248 3.469
C -3.377 -1.328 3.074
H 3.119 0.457 -1.738
C -1.577 -0.683 1.585
C 0.218 -0.003 0.065
H -0.464 0.713 -0.377
C -0.232 -0.773 1.078

**N#C/C=C/C=C\C=C\CO, C8H9NO**

Harmonic vibrations (cm^-1): 42, 68, 97, 117, 154, 168, 205, 271, 316, 333, 390, 453, 474, 537, 561, 664, 773, 847, 866, 950, 962, 993, 1016, 1018, 1034, 1071, 1119, 1175, 1209, 1251, 1286, 1301, 1316, 1350, 1372, 1418, 1454, 1511, 1616, 1666, 1693, 2269, 3024, 3096, 3154, 3155, 3164, 3175, 3189, 3197, 3836
Zero-point energy: 4.115 eV
Entropy at 298.15 K (vibrations below 60 cm^-1 counted as 60): 434.4 J/(mol K)
Rotational constants (GHz): 3.157, 0.388, 0.352

19
N#C/C=C/C=C\C=C\CO
H -1.523 -0.082 -1.761
C 0.168 0.633 -0.635
H 0.338 -1.275 1.367
N 0.355 -3.728 3.826
H 0.810 0.465 0.222
C -0.520 -1.835 1.020
C 0.412 1.693 -1.420
H -2.062 -1.997 -0.476
H 2.096 2.364 -0.298
H -1.747 -3.520 1.404
H -0.224 1.888 -2.276
C 1.513 2.670 -1.171
O 1.020 3.995 -1.022
C -0.911 -0.298 -0.892
C -1.220 -1.391 -0.162
H 2.187 2.711 -2.026
H 0.402 3.997 -0.289
C -0.896 -2.928 1.711
C -0.200 -3.362 2.877

**CN(/C=C/C1CC1)CC(=O)O, C8H13NO2**

Harmonic vibrations (cm^-1): 39, 45, 51, 122, 140, 149, 230, 237, 278, 331, 361, 411, 471, 503, 522, 582, 650, 668, 784, 808, 828, 851, 861, 892, 936, 964, 1004, 1032, 1049, 1078, 1109, 1131, 1142, 1148, 1162, 1204, 1229, 1233, 1262, 1317, 1335, 1374, 1405, 1411, 1422, 1452, 1467, 1469, 1494, 1513, 1526, 1714, 1828, 3011, 3052, 3089, 3100, 3125, 3135, 3144, 3150, 3160, 3171, 3231, 3243, 3770
Zero-point energy: 5.555 eV
Entropy at 298.15 K (vibrations below 60 cm^-1 counted as 60): 450.8 J/(mol K)
Rotational constants (GHz): 1.869, 0.566, 0.499

24
CN(/C=C/C1CC1)CC(=O)O
H 0.881 2.511 2.040
C -0.007 -1.921 -2.336
H 1.981 1.960 0.775
C -1.327 1.694 1.036
H -0.177 -2.117 -3.384
H 1.020 -2.895 -0.634
H 1.312 0.790 1.933
H -3.147 0.152 3.155
O -1.060 -0.321 2.359
H -1.392 2.658 1.542
N -0.026 1.521 0.461
C 1.151 -2.610 -1.667
H 2.088 -0.046 -0.259
O -2.957 0.866 2.533
H 1.762 -3.274 -2.258
C 1.176 -0.165 -0.832
H -0.824 0.407 -1.098
H -2.082 1.704 0.248
H 1.860 -0.863 -2.781
C -1.727 0.623 2.035
C 1.213 -1.132 -1.956
C 1.099 1.694 1.354
H -0.902 -1.782 -1.748
C 0.084 0.545 -0.521

**CN(/C=C\C1CC1)CC(=O)O, C8H13NO2**

Harmonic vibrations (cm^-1): 28, 60, 79, 87, 150, 174, 179, 258, 296, 316, 340, 418, 480, 501, 551, 640, 648, 714, 724, 774, 825, 842, 863, 896, 951, 955, 982, 1014, 1054, 1081, 1091, 1144, 1146, 1155, 1158, 1196, 1209, 1228, 1275, 1317, 1337, 1360, 1398, 1424, 1451, 1462, 1473, 1486, 1497, 1512, 1532, 1699, 1827, 3018, 3062, 3092, 3130, 3131, 3139, 3146, 3152, 3160, 3184, 3228, 3241, 3771
Zero-point energy: 5.561 eV
Entropy at 298.15 K (vibrations below 60 cm^-1 counted as 60): 448.3 J/(mol K)
Rotational constants (GHz): 1.426, 0.936, 0.655

24
CN(/C=C\C1CC1)CC(=O)O
O 0.921 -0.253 -2.097
C 1.223 -0.027 1.095
H -0.891 3.370 0.926
H -0.732 1.872 -1.063
O -1.149 -1.064 -2.403
H 2.246 0.073 1.434
H 2.898 -1.974 0.956
C -1.042 1.169 1.018
C 2.155 -2.043 0.165
H 2.598 -1.692 -0.771
H -1.710 0.469 1.506
H -0.309 -2.554 -0.454
H -1.065 -1.098 0.150
H 1.878 -3.091 0.054
H -2.420 1.251 -0.741
C -1.597 2.556 0.861
C -1.504 1.658 -0.338
C -0.031 -0.852 -1.678
H -2.575 2.764 1.265
C 0.407 1.018 1.317
N 0.979 -1.280 0.546
C -0.158 -1.484 -0.305
H 0.880 1.854 1.816
H -1.002 -0.644 -3.260